# Heats of reaction, calculated (gas phase, 298.15 K, ±0.7 kcal/mol)

| reaction | type | ΔH (kcal/mol) | Gibbs energy of reaction (kcal/mol) | log10 K |
| --- | --- | --- | --- | --- |
| COc1cccc2cc(S(C)(=O)=O)[nH]c12 + ClCl = CS(=O)(=O)c1cc2cccc(OCCl)c2[nH]1 + Cl | chlorination of a saturated carbon | -28.8 | -28.1 | 20.6 |
| CC(C)(C)c1csc(C(F)(F)F)n1 + C = CC(C)C + Cc1csc(C(F)(F)F)n1 | exchange of groups with methane | 5.2 | 2.7 | -2.0 |
| C#Cc1ccc(C(C)C)nn1 + C = C#Cc1ccc(C)nn1 + CCC | exchange of groups with methane | 4.1 | 1.7 | -1.2 |
| O=[N+]([O-])C1CCC(Cc2ccccc2)C1 + C = CC1CCC([N+](=O)[O-])C1 + Cc1ccccc1 | exchange of groups with methane | 3.3 | 0.0 | 0.0 |
| C1CC2CNCC2C1 + ClCl = ClC1NCC2CCCC21 + Cl | chlorination of a saturated carbon | -35.7 | -35.0 | 25.6 |
| SN1CCOC(Cl)C1 + ClCl = SN1CCOC(Cl)C1Cl + Cl | chlorination of a saturated carbon | -29.2 | -28.4 | 20.8 |
| CNc1ccc(Cl)cc1 + ClCl = ClCNc1ccc(Cl)cc1 + Cl | chlorination of a saturated carbon | -32.1 | -31.5 | 23.1 |
| O=CC(C=CCCl)Cc1ccccc1 + C = C=CCCl + CC(C=O)Cc1ccccc1 | exchange of groups with methane | 4.6 | 2.3 | -1.7 |
| C#Cc1nc2ccc(F)cc2[nH]1 + [H][H] = C=Cc1nc2ccc(F)cc2[nH]1 | hydrogenation of the C#C bond to C=C | -45.0 | -36.3 | 26.6 |
| COC(=O)c1cccc(N(C)C)n1 + O[N+](=O)[O-] = COC(=O)c1nc(N(C)C)ccc1[N+](=O)[O-] + O | nitration of the aromatic ring with nitric acid | -25.7 | -24.7 | 18.1 |
| COc1cccc2cc(C3CC3)[nH]c12 + [H][H] = CCCc1cc2cccc(OC)c2[nH]1 | opening of the three-membered ring with hydrogen | -36.2 | -28.3 | 20.7 |
| COc1cncc(C(=O)O)c1 + ClCl = COc1cnc(Cl)c(C(=O)O)c1 + Cl | chlorination of the aromatic ring | -24.6 | -24.0 | 17.6 |